Electron affinities of radicals, calculated (gas phase, 298.15 K, ±0.5 kcal/mol)

radical: anion, electron affinity (kcal/mol)
[NH]C(=O)C(C=O)CCF: [NH-]C(=O)C(C=O)CCF, 79.7
NC(=O)[C](C=O)CCF: NC(=O)[C-](C=O)CCF, 67.8
NC[C](C=O)CCC(=O)O: NC[C-](C=O)CCC(=O)O, 63.0
NCC(C=O)C[CH]C(=O)O: NCC(C=O)C[CH-]C(=O)O, 49.8
NCC(C=O)CCC([O])=O: NCC(C=O)CCC(=O)[O-], 84.6
NC[C](C=O)CS: NC[C-](C=O)CS, 49.0
NCC(C=O)C[S]: NCC(C=O)C[S-], 56.5